Heats of reaction, computed (gas phase, 298.15 K, ±3 kJ/mol)

reaction	ΔH (kJ/mol)	Gibbs energy of reaction (kJ/mol)
COOC=CCF + Br (hydrogen bromide) = COOC(Br)CCF	-73.1	-28.7
COOC=CCF + Br (hydrogen bromide) = COOCC(Br)CF	-61.8	-16.5
COOC=CCF + [H][H] (hydrogen) = COOCCCF	-119.5	-83.9
COOC=CCF + ClCl (chlorine) = COOC=CC(F)Cl + Cl (hydrogen chloride)	-127.8	-125.4
COOC=CCF + C (methane) = C=COOC + CCF	11.7	4.4
COOC=CCF + O (water) = COOCC(O)CF	-40.6	7.6
COOC=CCF + [H][H] (hydrogen) = CO (methanol) + OC=CCF	-292.8	-307.1
COOC=CCF + C (methane) = CC=COOC + CF (fluoromethane)	23.7	18.6
CC(=O)NCC(C)CCl + ClCl (chlorine) = CC(=O)NCC(C)(Cl)CCl + Cl (hydrogen chloride)	-131.3	-127.1
CC(=O)NCC(C)CCl = C=C(C)CNC(C)=O + Cl (hydrogen chloride)	60.8	14.2
CC(=O)NCC(C)CCl + O (water) = CC(=O)O (acetic acid) + CC(CN)CCl	28.2	23.1
CC(=O)NCC(C)CCl + C (methane) = CCCCl + CCNC(C)=O	23.9	12.3
CC(=O)NCC(C)CCl + C (methane) = CC (ethane) + CC(CCl)CNC=O	39.2	38.8
CC(=O)NCC(C)CCl + ClCl (chlorine) = CC(CCl)CNC(=O)CCl + Cl (hydrogen chloride)	-113.0	-107.3
CC(=O)NCC(C)CCl + O (water) = CC(=O)NCC(C)CO + Cl (hydrogen chloride)	12.9	19.8
CSCC(=O)OC(C)CO = C=C(C)OC(=O)CSC + O (water)	41.0	-8.1
CSCC(=O)OC(C)CO = CSCC(=O)OC(C)C=O + [H][H] (hydrogen)	84.9	45.0
CSCC(=O)OC(C)CO + ClCl (chlorine) = CSCC(=O)OC(CO)CCl + Cl (hydrogen chloride)	-116.5	-113.3
CSCC(=O)OC(C)CO + O (water) = CC(O)CO + CSCC(=O)O	15.0	6.4
CSCC(=O)OC(C)CO + ClCl (chlorine) = CSCC(=O)OC(C)C(O)Cl + Cl (hydrogen chloride)	-141.0	-136.2
CSCC(=O)OC(C)CO + OO (hydrogen peroxide) = CC(CO)OC(=O)CS(C)=O + O (water)	-233.2	-222.3
CSCC(=O)OC(C)CO + C (methane) = CCO (ethanol) + CCOC(=O)CSC	27.1	15.3
C=C(C)C(CC(N)=O)N=O + Br (hydrogen bromide) = CC(CBr)C(CC(N)=O)N=O	-62.2	-17.4
C=C(C)C(CC(N)=O)N=O + O (water) = C=C(C)C(CC(=O)O)N=O + N (ammonia)	4.8	5.6
C=C(C)C(CC(N)=O)N=O + Br (hydrogen bromide) = CC(C)(Br)C(CC(N)=O)N=O	-77.9	-30.7
C=C(C)C(CC(N)=O)N=O + Cl (hydrogen chloride) = CC(C)(Cl)C(CC(N)=O)N=O	-70.8	-24.2
C=C(C)C(CC(N)=O)N=O + C (methane) = C=C(C)C(C)N=O + CC(N)=O (acetamide)	12.6	-4.0
C=C(C)C(CC(N)=O)N=O + ClCl (chlorine) = C=C(C)C(N=O)C(Cl)C(N)=O + Cl (hydrogen chloride)	-109.0	-105.5
C=C(C)C(CC(N)=O)N=O + O (water) = CC(C)(O)C(CC(N)=O)N=O	-60.2	-10.4
C=C(C)C(CC(N)=O)N=O + [H][H] (hydrogen) = CC(C)C(CC(N)=O)N=O	-122.0	-85.3
O=C1CCC(B(O)O)N1 + ClCl (chlorine) = O=C1NC(B(O)O)CC1Cl + Cl (hydrogen chloride)	-113.1	-110.7
O=C1CCC(B(O)O)N1 + ClCl (chlorine) = O=C1CC(Cl)C(B(O)O)N1 + Cl (hydrogen chloride)	-124.7	-121.8
N#CC(O)C=CC(=O)C1CO1 + O (water) = N#CC(O)C(O)CC(=O)C1CO1	-59.5	-13.6
N#CC(O)C=CC(=O)C1CO1 + CN (methylamine) = CN=C(C=CC(O)C#N)C1CO1 + O (water)	-21.2	-16.2
N#CC(O)C=CC(=O)C1CO1 + C (methane) = CC=CC(=O)C1CO1 + N#CCO	13.7	-1.3
N#CC(O)C=CC(=O)C1CO1 + Br (hydrogen bromide) = N#CC(O)C(Br)CC(=O)C1CO1	-74.3	-30.8
N#CC(O)C=CC(=O)C1CO1 + O (water) = N#CC(O)C=CC(=O)C(O)CO	-102.6	-60.5
N#CC(O)C=CC(=O)C1CO1 + O (water) = N#CC(O)C=CC(O)(O)C1CO1	-20.7	24.7
N#CC(O)C=CC(=O)C1CO1 + C (methane) = C=CC(O)C#N + CC(=O)C1CO1 (acetyloxirane)	18.0	3.6
N#CC(O)C=CC(=O)C1CO1 + BrBr (bromine) = N#CC(O)C(Br)C(Br)C(=O)C1CO1	-100.7	-55.0
COC(=O)c1cc(C=O)[nH]n1 + O (water) = COC(=O)c1cc(C(O)O)[nH]n1	-17.8	29.2
COC(=O)c1cc(C=O)[nH]n1 + C#N (hydrogen cyanide) = COC(=O)c1cc(C(O)C#N)[nH]n1	-30.4	14.9
COC(=O)c1cc(C=O)[nH]n1 + O[N+](=O)[O-] (nitric acid) = COC(=O)c1n[nH]c(C=O)c1[N+](=O)[O-] + O (water)	-80.9	-75.1
COC(=O)c1cc(C=O)[nH]n1 + [H][H] (hydrogen) = COC(=O)c1cc(CO)[nH]n1	-62.4	-27.6
COC(=O)c1cc(C=O)[nH]n1 + C (methane) = C=O (formaldehyde) + COC(=O)c1cc(C)[nH]n1	46.5	38.1
COC(=O)c1cc(C=O)[nH]n1 + ClCl (chlorine) = O=Cc1cc(C(=O)OCCl)n[nH]1 + Cl (hydrogen chloride)	-116.4	-112.8
COC(=O)c1cc(C=O)[nH]n1 + OO (hydrogen peroxide) = COC(=O)c1cc(C(=O)O)[nH]n1 + O (water)	-363.4	-357.4
O=P(O)(O)Oc1cccc(Br)c1 + ClCl (chlorine) = O=P(O)(O)Oc1cc(Br)ccc1Cl + Cl (hydrogen chloride)	-111.9	-109.0
O=P(O)(O)Oc1cccc(Br)c1 + O (water) = O=P(O)(O)O (phosphoric acid) + Oc1cccc(Br)c1	-5.9	-11.3
O=P(O)(O)Oc1cccc(Br)c1 + Cl (hydrogen chloride) = O=P(O)(O)Oc1cccc(Cl)c1 + Br (hydrogen bromide)	4.4	4.0
O=P(O)(O)Oc1cccc(Br)c1 + O[N+](=O)[O-] (nitric acid) = O=[N+]([O-])c1cc(Br)cc(OP(=O)(O)O)c1 + O (water)	-116.7	-110.6
O=P(O)(O)Oc1cccc(Br)c1 + ClCl (chlorine) = O=P(O)(O)Oc1cccc(Br)c1Cl + Cl (hydrogen chloride)	-106.8	-103.3
O=P(O)(O)Oc1cccc(Br)c1 + O[N+](=O)[O-] (nitric acid) = O=[N+]([O-])c1c(Br)cccc1OP(=O)(O)O + O (water)	-99.3	-89.1